# Effects of one substituent (computed, gas phase, 298.15 K, machine-learned potential, ±0.02 eV)

## Bond dissociation enthalpy

substituent      molecule                       product                                bond dissociation enthalpy (eV)
dimethylamino    CC(=O)OCNc1cccc(N(C)C)c1       CC(=O)OCNc1[c]c(N(C)C)ccc1 + [H]       4.820
acetyl           CC(=O)OCNc1cccc(C(C)=O)c1      CC(=O)OCNc1[c]c(C(C)=O)ccc1 + [H]      4.841
isopropyl        CC(=O)OCNc1cccc(C(C)C)c1       CC(=O)OCNc1[c]c(C(C)C)ccc1 + [H]       4.850
vinyl            C=Cc1cccc(NCOC(C)=O)c1         C=Cc1[c]c(NCOC(C)=O)ccc1 + [H]         4.865
mercapto         CC(=O)OCNc1cccc(S)c1           CC(=O)OCNc1[c]c(S)ccc1 + [H]           4.913
amino            CC(=O)OCNc1cccc(N)c1           CC(=O)OCNc1[c]c(N)ccc1 + [H]           4.913
ethynyl          C#Cc1cccc(NCOC(C)=O)c1         C#Cc1[c]c(NCOC(C)=O)ccc1 + [H]         4.939
trifluoromethyl  CC(=O)OCNc1cccc(C(F)(F)F)c1    CC(=O)OCNc1[c]c(C(F)(F)F)ccc1 + [H]    4.945
acetoxy          CC(=O)OCNc1cccc(OC(C)=O)c1     CC(=O)OCNc1[c]c(OC(C)=O)ccc1 + [H]     4.955
methylsulfonyl   CC(=O)OCNc1cccc(S(C)(=O)=O)c1  CC(=O)OCNc1[c]c(S(C)(=O)=O)ccc1 + [H]  4.956
cyano            CC(=O)OCNc1cccc(C#N)c1         CC(=O)OCNc1[c]c(C#N)ccc1 + [H]         4.964
fluoro           CC(=O)OCNc1cccc(F)c1           CC(=O)OCNc1[c]c(F)ccc1 + [H]           4.999

## Proton affinity

substituent     molecule                 product                      proton affinity (eV)
cyano           N#CN1CC(CN)CC1=O         N#CN1CC(CN)CC1=[OH+]         8.693
carboxy         NCC1CC(=O)N(C(=O)O)C1    NCC1CC(=[OH+])N(C(=O)O)C1    9.201
ethynyl         C#CN1CC(CN)CC1=O         C#CN1CC(CN)CC1=[OH+]         9.246
carbamoyl       NCC1CC(=O)N(C(N)=O)C1    NCC1CC(=[OH+])N(C(N)=O)C1    9.320
methylsulfonyl  CS(=O)(=O)N1CC(CN)CC1=O  CS(=O)(=O)N1CC(CN)CC1=[OH+]  9.339
hydroxy         NCC1CC(=O)N(O)C1         NCC1CC(=[OH+])N(O)C1         9.364
acetyl          CC(=O)N1CC(CN)CC1=O      CC(=O)N1CC(CN)CC1=[OH+]      9.412
acetoxy         CC(=O)ON1CC(CN)CC1=O     CC(=O)ON1CC(CN)CC1=[OH+]     9.469
acetamido       CC(=O)NN1CC(CN)CC1=O     CC(=O)NN1CC(CN)CC1=[OH+]     9.503
methoxy         CON1CC(CN)CC1=O          CON1CC(CN)CC1=[OH+]          9.541
cyclopropyl     NCC1CC(=O)N(C2CC2)C1     NCC1CC(=[OH+])N(C2CC2)C1     9.737
dimethylamino   CN(C)N1CC(CN)CC1=O       CN(C)N1CC(CN)CC1=[OH+]       9.903

substituent      molecule              product                   proton affinity (eV)
difluoromethyl   N#CC(N)CC(F)F         [NH+]#CC(N)CC(F)F         8.171
ethynyl          C#CCC(N)C#N           C#CCC(N)C#[NH+]           8.249
hydroxy          N#CC(N)CO             [NH+]#CC(N)CO             8.273
silyl            N#CC(N)C[SiH3]        [NH+]#CC(N)C[SiH3]        8.291
allyl            C=CCCC(N)C#N          C=CCCC(N)C#[NH+]          8.331
carboxy          N#CC(N)CC(=O)O        [NH+]#CC(N)CC(=O)O        8.370
2-oxopropyl      CC(=O)CCC(N)C#N       CC(=O)CCC(N)C#[NH+]       8.385
tert-butyl       CC(C)(C)CC(N)C#N      CC(C)(C)CC(N)C#[NH+]      8.389
acetoxy          CC(=O)OCC(N)C#N       CC(=O)OCC(N)C#[NH+]       8.389
4-methoxyphenyl  COc1ccc(CC(N)C#N)cc1  COc1ccc(CC(N)C#[NH+])cc1  8.447
methoxycarbonyl  COC(=O)CC(N)C#N       COC(=O)CC(N)C#[NH+]       8.471
benzyl           N#CC(N)CCc1ccccc1     [NH+]#CC(N)CCc1ccccc1     8.550